**Calculated conformers (isolated molecules, atoms numbered as in the SMILES, hydrogens last, from a machine-learned potential, ±0.1 kcal/mol)**

**N#CCC[C@H]([SiH3])C=O**

conformer,shape,ΔE (kcal/mol)
1,C2-C3-C4-C5 177°; C3-C4-C5-Si6 -173°; C4-C5-C7-O8 15°,0.00
2,C2-C3-C4-C5 -54°; C3-C4-C5-Si6 -61°; C4-C5-C7-O8 16°,0.23
3,C2-C3-C4-C5 -78°; C3-C4-C5-Si6 55°; C4-C5-C7-O8 13°,0.99
4,C2-C3-C4-C5 180°; C3-C4-C5-Si6 56°; C4-C5-C7-O8 13°,1.10
5,C2-C3-C4-C5 -50°; C3-C4-C5-Si6 -150°; C4-C5-C7-O8 29°,1.40

**N#Cc1ccc([C@H](C=O)Cc2cccs2)cc1**

conformer,shape,ΔE (kcal/mol)
1,C5-C6-C7-C8 -136°; C6-C7-C8-O9 -118°; C6-C7-C10-C11 -58°; C7-C10-C11-C12 102°,0.00
2,C5-C6-C7-C8 54°; C6-C7-C8-O9 -117°; C6-C7-C10-C11 -61°; C7-C10-C11-C12 -85°,0.35
3,C5-C6-C7-C8 46°; C6-C7-C8-O9 -141°; C6-C7-C10-C11 51°; C7-C10-C11-C12 -98°,0.71
4,C5-C6-C7-C8 56°; C6-C7-C8-O9 -104°; C6-C7-C10-C11 -167°; C7-C10-C11-C12 -91°,0.92
5,C5-C6-C7-C8 -132°; C6-C7-C8-O9 -7°; C6-C7-C10-C11 -59°; C7-C10-C11-C12 100°,1.51

**NC(=O)[C@H](C=O)CC(F)(F)F**

conformer,shape,ΔE (kcal/mol)
1,H12-N1-C2-O3 -169°; N1-C2-C4-C5 -54°; C2-C4-C5-O6 66°; C2-C4-C7-C8 -159°; C4-C7-C8-F9 -58°; hydrogen bond N1-H···O6 2.16 Å,0.00
2,H12-N1-C2-O3 -177°; N1-C2-C4-C5 -8°; C2-C4-C5-O6 9°; C2-C4-C7-C8 75°; C4-C7-C8-F9 -178°; hydrogen bond N1-H···O6 1.94 Å,1.45
3,H12-N1-C2-O3 164°; N1-C2-C4-C5 -102°; C2-C4-C5-O6 -134°; C2-C4-C7-C8 -80°; C4-C7-C8-F9 177°,1.48
4,H12-N1-C2-O3 7°; N1-C2-C4-C5 45°; C2-C4-C5-O6 -55°; C2-C4-C7-C8 -164°; C4-C7-C8-F9 -57°; hydrogen bond N1-H···O6 2.07 Å,1.63

**NC(=O)[C@H](C=O)CC1CCC1**

conformer,shape,ΔE (kcal/mol)
1,H12-N1-C2-O3 4°; N1-C2-C4-C5 8°; C2-C4-C5-O6 -2°; C2-C4-C7-C8 63°; C4-C7-C8-C9 71°; hydrogen bond N1-H···O6 1.94 Å,0.00
2,H12-N1-C2-O3 -161°; N1-C2-C4-C5 -60°; C2-C4-C5-O6 60°; C2-C4-C7-C8 -74°; C4-C7-C8-C9 -171°; hydrogen bond N1-H···O6 2.18 Å,0.35
3,H12-N1-C2-O3 -10°; N1-C2-C4-C5 -59°; C2-C4-C5-O6 75°; C2-C4-C7-C8 -166°; C4-C7-C8-C9 -178°; hydrogen bond N1-H···O6 2.26 Å,0.99

**NC(=O)[C@H](C=O)C[C@H]1CO1**

conformer,shape,ΔE (kcal/mol)
1,H11-N1-C2-O3 6°; N1-C2-C4-C5 129°; C2-C4-C5-O6 -145°; C2-C4-C7-C8 69°; C4-C7-C8-C9 -155°; hydrogen bond N1-H···O10 1.90 Å,0.00
2,H11-N1-C2-O3 -170°; N1-C2-C4-C5 -22°; C2-C4-C5-O6 16°; C2-C4-C7-C8 77°; C4-C7-C8-C9 -23°; hydrogen bond N1-H···O6 1.93 Å,0.49
3,H11-N1-C2-O3 -10°; N1-C2-C4-C5 -56°; C2-C4-C5-O6 52°; C2-C4-C7-C8 -73°; C4-C7-C8-C9 -137°; hydrogen bond N1-H···O6 2.12 Å,0.85
4,H11-N1-C2-O3 -10°; N1-C2-C4-C5 -55°; C2-C4-C5-O6 63°; C2-C4-C7-C8 -168°; C4-C7-C8-C9 -144°; hydrogen bond N1-H···O6 2.13 Å,1.08
5,H11-N1-C2-O3 168°; N1-C2-C4-C5 -148°; C2-C4-C5-O6 -137°; C2-C4-C7-C8 -56°; C4-C7-C8-C9 -121°; hydrogen bond N1-H···O10 2.29 Å,1.53

**NC(=O)[C@H](C=O)CCCl**

conformer,shape,ΔE (kcal/mol)
1,H10-N1-C2-O3 -172°; N1-C2-C4-C5 -22°; C2-C4-C5-O6 23°; C2-C4-C7-C8 57°; C4-C7-C8-Cl9 60°; hydrogen bond N1-H···O6 1.93 Å,0.00
2,H10-N1-C2-O3 -162°; N1-C2-C4-C5 -55°; C2-C4-C5-O6 51°; C2-C4-C7-C8 -73°; C4-C7-C8-Cl9 -65°; hydrogen bond N1-H···O6 2.10 Å,0.02
3,H10-N1-C2-O3 170°; N1-C2-C4-C5 20°; C2-C4-C5-O6 -12°; C2-C4-C7-C8 -72°; C4-C7-C8-Cl9 -67°; hydrogen bond N1-H···O6 1.95 Å,0.94
4,H10-N1-C2-O3 169°; N1-C2-C4-C5 -130°; C2-C4-C5-O6 146°; C2-C4-C7-C8 -56°; C4-C7-C8-Cl9 -59°,1.18
5,H10-N1-C2-O3 -11°; N1-C2-C4-C5 -57°; C2-C4-C5-O6 58°; C2-C4-C7-C8 -72°; C4-C7-C8-Cl9 -177°; hydrogen bond N1-H···O6 2.14 Å,1.47